Effects of one substituent (calculated, isolated molecules, 298.15 K, from a machine-learned potential, ±0.03 eV)

**Bond dissociation enthalpy**

substituent: molecule; product; bond dissociation enthalpy (eV)
trifluoromethyl: Oc1cc2cccc(C(F)(F)F)c2[nH]1; Oc1cc2c[c]cc(C(F)(F)F)c2[nH]1 + [H]; 4.924
carbamoyl: NC(=O)c1cccc2cc(O)[nH]c12; NC(=O)c1c[c]cc2cc(O)[nH]c12 + [H]; 4.906
nitro: O=[N+]([O-])c1cccc2cc(O)[nH]c12; O=[N+]([O-])c1c[c]cc2cc(O)[nH]c12 + [H]; 4.931
ethyl: CCc1cccc2cc(O)[nH]c12; CCc1c[c]cc2cc(O)[nH]c12 + [H]; 4.891
hydroxymethyl: OCc1cccc2cc(O)[nH]c12; OCc1c[c]cc2cc(O)[nH]c12 + [H]; 4.897
bromo: Oc1cc2cccc(Br)c2[nH]1; Oc1cc2c[c]cc(Br)c2[nH]1 + [H]; 4.900
amino: Nc1cccc2cc(O)[nH]c12; Nc1c[c]cc2cc(O)[nH]c12 + [H]; 4.888
fluoro: Oc1cc2cccc(F)c2[nH]1; Oc1cc2c[c]cc(F)c2[nH]1 + [H]; 4.908
mercapto: Oc1cc2cccc(S)c2[nH]1; Oc1cc2c[c]cc(S)c2[nH]1 + [H]; 4.897
methylsulfonyl: CS(=O)(=O)c1cccc2cc(O)[nH]c12; CS(=O)(=O)c1c[c]cc2cc(O)[nH]c12 + [H]; 4.919
hydroxy: Oc1cc2cccc(O)c2[nH]1; Oc1cc2c[c]cc(O)c2[nH]1 + [H]; 4.895
methoxycarbonyl: COC(=O)c1cccc2cc(O)[nH]c12; COC(=O)c1c[c]cc2cc(O)[nH]c12 + [H]; 4.908
formyl: O=Cc1cccc2cc(O)[nH]c12; O=Cc1c[c]cc2cc(O)[nH]c12 + [H]; 4.913
carboxy: O=C(O)c1cccc2cc(O)[nH]c12; O=C(O)c1c[c]cc2cc(O)[nH]c12 + [H]; 4.912
phenyl: Oc1cc2cccc(-c3ccccc3)c2[nH]1; Oc1cc2c[c]cc(-c3ccccc3)c2[nH]1 + [H]; 4.895
tert-butyl: CC(C)(C)c1cccc2cc(O)[nH]c12; CC(C)(C)c1c[c]cc2cc(O)[nH]c12 + [H]; 4.888
chloro: Oc1cc2cccc(Cl)c2[nH]1; Oc1cc2c[c]cc(Cl)c2[nH]1 + [H]; 4.904
dimethylamino: CN(C)c1cccc2cc(O)[nH]c12; CN(C)c1c[c]cc2cc(O)[nH]c12 + [H]; 4.877
cyano: N#Cc1cccc2cc(O)[nH]c12; N#Cc1c[c]cc2cc(O)[nH]c12 + [H]; 4.924
H: Oc1cc2ccccc2[nH]1; Oc1cc2c[c]ccc2[nH]1 + [H]; 4.896

**Deprotonation enthalpy**

substituent: molecule; product; deprotonation enthalpy (eV)
formyl: NC(=O)CCCCCC=O; NC(=O)CCCC[CH-]C=O; 14.971
cyano: N#CCCCCCC(N)=O; N#C[CH-]CCCCC(N)=O; 15.601
carboxy: NC(=O)CCCCCC(=O)O; NC(=O)CCCC[CH-]C(=O)O; 15.509
methoxycarbonyl: COC(=O)CCCCCC(N)=O; COC(=O)[CH-]CCCCC(N)=O; 15.557
nitro: NC(=O)CCCCC[N+](=O)[O-]; NC(=O)CCCC[CH-][N+](=O)[O-]; 14.777
carbamoyl: NC(=O)CCCCCC(N)=O; NC(=O)[CH-]CCCCC(N)=O; 15.537
acetyl: CC(=O)CCCCCC(N)=O; CC(=O)[CH-]CCCCC(N)=O; 15.101
methylsulfonyl: CS(=O)(=O)CCCCCC(N)=O; CS(=O)(=O)[CH-]CCCCC(N)=O; 15.427

**Hydrogenation of the C=N bond with [H][H]**

substituent: molecule; product; reaction enthalpy (eV)
allyl: C=CCCOC(=N)CCCO; C=CCCOC(N)CCCO; -0.604
methoxy: COCOC(=N)CCCO; COCOC(N)CCCO; -0.692
4-cyanophenyl: N#Cc1ccc(COC(=N)CCCO)cc1; N#Cc1ccc(COC(N)CCCO)cc1; -0.525
H: COC(=N)CCCO; COC(N)CCCO; -0.614
difluoromethyl: N=C(CCCO)OCC(F)F; NC(CCCO)OCC(F)F; -0.499
cyclobutyl: N=C(CCCO)OCC1CCC1; NC(CCCO)OCC1CCC1; -0.556